# Geometry (computed, isolated molecules, Å, at the energy minimum)

21
C5H12N2O2
H -1.3979 2.5094 -1.0688
O 1.2298 -2.3370 -0.1245
N 3.2148 -0.0264 0.4268
H 3.2467 -0.8190 -0.2008
H -1.0031 -2.1898 -1.1987
C 0.4558 -1.4172 0.1006
C 2.1556 -0.2355 1.3851
C -1.4706 -0.1134 -0.9786
H 3.0358 0.7986 -0.1294
H 2.1459 0.5853 2.0985
N 0.8114 -0.3386 0.8352
C -0.9695 -1.4300 -0.4210
H 2.3729 -1.1579 1.9184
H -1.6331 -1.7480 0.3852
O -1.6708 0.8061 0.0812
H -3.0756 1.9383 -0.9328
H -2.2815 2.6963 0.4641
H -0.7521 0.3013 -1.6959
H 0.1326 0.3959 0.9572
H -2.4174 -0.2709 -1.5050
C -2.1298 2.0526 -0.3968
SMILES: COCCC(=O)NCN